Molecules relaxed and distorted, computed positions (bohr). Atoms in the order of the SMILES, hydrogens last

C=CCBCF

Relaxed:
atom x y z
C1 3.300 2.026 0.500
C2 2.041 0.434 -1.010
C3 -0.539 0.998 -2.092
B4 -1.764 0.335 0.499
C5 -2.297 -2.463 1.306
F6 -1.631 -4.240 -0.539
H7 5.088 1.503 1.333
H8 2.587 3.902 0.887
H9 2.770 -1.454 -1.320
H10 -0.976 -0.280 -3.635
H11 -0.711 2.961 -2.662
H12 -2.230 1.948 2.002
H13 -4.321 -2.688 1.681
H14 -1.317 -2.981 3.047

0.0276 hartree higher:
atom x y z
C1 3.301 1.907 0.500
C2 2.019 0.479 -1.002
C3 -0.597 1.002 -2.170
B4 -1.761 0.457 0.520
C5 -2.360 -2.447 1.349
F6 -1.708 -4.151 -0.497
H7 5.161 1.423 1.338
H8 2.594 3.834 0.876
H9 2.696 -1.364 -1.195
H10 -0.876 -0.297 -3.590
H11 -0.602 2.984 -2.677
H12 -2.273 1.978 1.964
H13 -4.168 -2.635 1.574
H14 -1.298 -3.103 3.051

CC[C@H]1COC(=O)[C@@H]1[N+](=O)[O-]

Relaxed:
atom x y z
C1 3.815 0.253 2.081
C2 2.816 -0.666 -0.457
C3 0.225 0.398 -1.082
C4 -0.806 -0.470 -3.636
O5 -3.511 -0.280 -3.468
C6 -4.258 -0.255 -1.035
O7 -6.402 -0.126 -0.367
C8 -1.906 -0.445 0.640
N9 -2.269 1.149 2.935
O10 -2.555 0.047 4.938
O11 -2.266 3.434 2.636
H12 2.608 -0.364 3.633
H13 5.703 -0.483 2.435
H14 3.908 2.309 2.135
H15 4.125 -0.127 -1.958
H16 2.715 -2.730 -0.474
H17 0.258 2.460 -1.045
H18 -0.314 -2.435 -4.021
H19 -0.196 0.706 -5.201
H20 -1.695 -2.376 1.314

0.1443 hartree higher:
atom x y z
C1 3.558 0.233 2.072
C2 2.839 -0.875 -0.634
C3 0.105 0.381 -0.937
C4 -0.916 -0.516 -3.857
O5 -3.543 -0.503 -3.678
C6 -4.099 -0.205 -0.937
O7 -6.473 0.030 -0.250
C8 -2.012 -0.616 0.676
N9 -2.279 1.353 2.834
O10 -2.471 0.145 4.945
O11 -2.108 3.508 2.492
H12 2.595 -0.173 3.876
H13 5.694 -0.401 2.275
H14 4.010 2.255 1.997
H15 4.060 -0.288 -1.842
H16 2.699 -2.735 -0.380
H17 0.080 2.392 -1.141
H18 -0.213 -2.539 -3.776
H19 0.053 0.834 -5.364
H20 -1.539 -2.391 1.223

COc1ccc(/C=C\S(C)(=O)=O)cc1

Relaxed:
atom x y z
C1 3.742 6.215 -3.605
O2 4.860 3.863 -2.983
C3 3.288 1.990 -2.230
C4 4.443 -0.321 -1.678
C5 2.990 -2.345 -0.908
C6 0.362 -2.130 -0.616
C7 -1.017 -4.381 0.212
C8 -3.164 -4.677 1.530
S9 -5.121 -2.379 2.928
C10 -3.065 -0.593 4.856
O11 -6.794 -3.752 4.557
O12 -6.155 -0.720 1.045
C13 -0.766 0.179 -1.212
C14 0.677 2.227 -2.014
H15 2.423 6.016 -5.175
H16 5.288 7.442 -4.157
H17 2.765 7.025 -1.981
H18 6.467 -0.483 -1.883
H19 3.898 -4.132 -0.504
H20 -0.090 -6.143 -0.285
H21 -3.854 -6.550 1.964
H22 -4.242 0.860 5.713
H23 -1.597 0.259 3.699
H24 -2.275 -1.828 6.292
H25 -2.792 0.382 -1.087
H26 -0.264 3.976 -2.475

0.0752 hartree higher:
atom x y z
C1 3.278 5.847 -3.438
O2 4.860 3.863 -2.983
C3 3.288 1.990 -2.230
C4 4.443 -0.321 -1.678
C5 2.990 -2.345 -0.908
C6 0.362 -2.130 -0.616
C7 -1.017 -4.381 0.212
C8 -3.164 -4.677 1.530
S9 -5.121 -2.379 2.928
C10 -3.065 -0.593 4.856
O11 -6.794 -3.752 4.557
O12 -6.155 -0.720 1.045
C13 -0.766 0.179 -1.212
C14 0.677 2.227 -2.014
H15 2.423 6.016 -5.175
H16 5.288 7.442 -4.157
H17 2.765 7.025 -1.981
H18 6.467 -0.483 -1.883
H19 3.898 -4.132 -0.504
H20 -0.090 -6.143 -0.285
H21 -3.854 -6.550 1.964
H22 -4.242 0.860 5.713
H23 -1.597 0.259 3.699
H24 -2.275 -1.828 6.292
H25 -2.792 0.382 -1.087
H26 -0.264 3.976 -2.475